Calculated reaction enthalpies from bond strengths (gas phase, 298.15 K, bond dissociation enthalpies in kcal/mol, from a machine-learned potential, ±0.5 kcal/mol)

NCC1CCC(CN)CC1 + Br → NBr + CC1CCC(CN)CC1; broken N-C in NCC1CCC(CN)CC1 85.6, Br-H in Br 87.2; formed N-Br in NBr 52.1, C-H in CC1CCC(CN)CC1 102.0; ΔH 172.8 - 154.1 = 18.7 kcal/mol